Relaxed molecules: calculated positions (pm); atoms in the order of the SMILES, hydrogens last

## CS(=O)(=O)COC(=O)/C=C\CCl

21
CS(=O)(=O)COC(=O)/C=C\CCl
C -241.5 28.6 81.0
S -191.2 196.9 95.9
O -239.6 248.4 220.5
O -220.1 263.7 -27.2
C -12.9 190.5 116.1
O 53.3 145.8 -0.4
C 86.3 14.1 -3.7
O 60.1 -62.3 85.8
C 155.0 -15.5 -130.7
C 194.5 -137.1 -170.0
C 179.7 -265.2 -95.5
Cl 98.3 -384.5 -201.4
H -200.9 -13.5 -10.5
H -350.1 32.1 76.0
H -208.2 -26.7 168.2
H 15.4 294.1 133.0
H 9.7 128.2 202.2
H 171.6 69.7 -195.0
H 242.6 -145.6 -266.7
H 120.8 -255.0 -5.5
H 277.3 -306.9 -71.8

Bonds of each atom but hydrogen, with their lengths:
C1: S2 176.3, H13 108.6, H14 108.8, H15 108.5
S2: C1 176.3, O3 143.2, O4 143.0, C5 179.6
O3: S2 143.2
O4: S2 143.0
C5: S2 179.6, O6 141.3, H16 108.7, H17 108.7
O6: C5 141.3, C7 135.8
C7: O6 135.8, O8 120.6, C9 147.4
O8: C7 120.6
C9: C7 147.4, C10 133.8, H18 108.0
C10: C9 133.8, C11 148.9, H19 108.3
C11: C10 148.9, Cl12 179.1, H20 108.0, H21 108.7
Cl12: C11 179.1

Double bonds: S2=O3, S2=O4, C7=O8, C9=C10

C9=C10 Z: C7 and C11 on the same side

## COC(=O)[C@@H]1C=C(SC)C1

20
COC(=O)[C@@H]1C=C(SC)C1
C 23.0 -367.7 -7.5
O -7.2 -241.1 -67.2
C -71.7 -155.4 13.8
O -103.2 -182.3 126.9
C -94.2 -24.1 -55.7
C 26.9 68.4 -54.8
C -36.3 162.4 17.9
S 2.8 318.6 79.8
C 172.0 330.5 19.5
C -166.0 84.9 28.7
H 75.0 -424.4 -84.0
H 86.0 -354.0 79.9
H -68.4 -418.2 22.2
H -137.0 -41.9 -154.3
H 125.3 58.9 -98.1
H 173.9 323.3 -89.0
H 210.1 427.4 50.2
H 233.0 251.9 63.3
H -192.6 52.3 128.9
H -251.4 130.8 -20.6

Bonds of each atom but hydrogen, with their lengths:
C1: O2 143.2, H11 108.5, H12 108.6, H13 108.6
O2: C1 143.2, C3 134.4
C3: O2 134.4, O4 120.4, C5 150.3
O4: C3 120.4
C5: C3 150.3, C6 152.4, C10 155.4, H14 109.0
C6: C5 152.4, C7 134.6, H15 107.9
C7: C6 134.6, S8 172.5, C10 151.5
S8: C7 172.5, C9 180.0
C9: S8 180.0, H16 108.8, H17 108.6, H18 108.7
C10: C5 155.4, C7 151.5, H19 108.7, H20 108.8

Double bonds: C3=O4, C6=C7

## O=C(/C=C(/O)c1cccs1)C[C@@H]1CO1

24
O=C(/C=C(/O)c1cccs1)C[C@@H]1CO1
O 46.0 -83.7 -36.7
C -70.5 -48.4 -41.3
C -119.9 85.3 -7.7
C -57.5 181.2 64.2
O -133.2 289.8 96.6
C 78.6 182.4 117.1
C 196.2 140.0 60.8
C 308.8 166.8 142.6
C 275.3 228.7 259.8
S 107.1 254.8 272.1
C -178.9 -145.4 -84.7
C -125.1 -282.0 -113.9
C -90.2 -322.4 -249.5
O -211.9 -367.5 -188.8
H -222.4 107.4 -34.7
H -75.8 359.3 129.9
H 200.3 91.4 -35.0
H 410.0 140.9 115.9
H 340.3 258.6 340.2
H -228.7 -105.4 -173.5
H -255.2 -150.3 -6.6
H -74.0 -331.3 -32.1
H -103.3 -251.5 -330.4
H -15.8 -399.3 -265.0

Bonds of each atom but hydrogen, with their lengths:
O1: C2 121.8
C2: O1 121.8, C3 146.4, C11 151.8
C3: C2 146.4, C4 135.1, H15 108.3
C4: C3 135.1, O5 136.3, C6 146.0
O5: C4 136.3, H16 96.1
C6: C4 146.0, C7 137.1, S10 173.4
C7: C6 137.1, C8 141.7, H17 107.5
C8: C7 141.7, C9 136.7, H18 107.8
C9: C8 136.7, S10 170.7, H19 107.6
S10: C6 173.4, C9 170.7
C11: C2 151.8, C12 149.7, H20 109.4, H21 109.3
C12: C11 149.7, C13 145.7, O14 143.0, H22 108.3
C13: C12 145.7, O14 143.3, H23 108.4, H24 108.1
O14: C12 143.0, C13 143.3

Double bonds: O1=C2, C3=C4
Aromatic bonds: C6:C7, C6:S10, C7:C8, C8:C9, C9:S10

C3=C4 E: C2 and O5 on opposite sides